## Conformers, computed (isolated molecules, atoms numbered as in the SMILES, hydrogens last, ±0.1 kcal/mol)

### CSc1c(SCNN)c([C@H](C)/C=N/O)c2ncncc2c1P(C)C

| conformer | shape | ΔE (kcal/mol) |
| --- | --- | --- |
| 1 | C1-S2-C3-C4 -71°; C3-C4-S5-C6 -72°; C4-S5-C6-N7 -75°; S5-C6-N7-N8 -63°; C6-N7-N8-H31 80° | 0.00 |
| 2 | C1-S2-C3-C4 -73°; C3-C4-S5-C6 -71°; C4-S5-C6-N7 -72°; S5-C6-N7-N8 -64°; C6-N7-N8-H31 81° | 1.71 |
| 3 | C1-S2-C3-C4 -74°; C3-C4-S5-C6 -77°; C4-S5-C6-N7 -77°; S5-C6-N7-N8 -63°; C6-N7-N8-H31 80° | 2.77 |
| 4 | C1-S2-C3-C4 -129°; C3-C4-S5-C6 105°; C4-S5-C6-N7 -59°; S5-C6-N7-N8 -172°; C6-N7-N8-H31 -84° | 4.90 |

### CSc1c(SCNN)c([C@H](C)/C=N\O)c2ncncc2c1P(C)C

| conformer | shape | ΔE (kcal/mol) |
| --- | --- | --- |
| 1 | C1-S2-C3-C4 -70°; C3-C4-S5-C6 -70°; C4-S5-C6-N7 -71°; S5-C6-N7-N8 -57°; C6-N7-N8-H31 -85° | 0.00 |
| 2 | C1-S2-C3-C4 -73°; C3-C4-S5-C6 -75°; C4-S5-C6-N7 159°; S5-C6-N7-N8 -61°; C6-N7-N8-H31 -85° | 1.32 |
| 3 | C1-S2-C3-C4 -132°; C3-C4-S5-C6 117°; C4-S5-C6-N7 -54°; S5-C6-N7-N8 -54°; C6-N7-N8-H31 35° | 2.13 |
| 4 | C1-S2-C3-C4 136°; C3-C4-S5-C6 -83°; C4-S5-C6-N7 -76°; S5-C6-N7-N8 -62°; C6-N7-N8-H31 -161° | 3.57 |
| 5 | C1-S2-C3-C4 -74°; C3-C4-S5-C6 -73°; C4-S5-C6-N7 -73°; S5-C6-N7-N8 -178°; C6-N7-N8-H31 88° | 4.19 |

### CCOc1nc2c([nH]1)C[C@H]2SCc1nsc(OCC(=O)O)n1

| conformer | shape | ΔE (kcal/mol) |
| --- | --- | --- |
| 1 | C1-C2-O3-C4 -179°; C2-O3-C4-N5 -4°; C9-C10-S11-C12 74°; C10-S11-C12-C13 -71°; S11-C12-C13-N14 -38°; hydrogen bond N8-H···O20 2.08 Å | 0.00 |
| 2 | C1-C2-O3-C4 176°; C2-O3-C4-N5 -4°; C9-C10-S11-C12 -105°; C10-S11-C12-C13 -90°; S11-C12-C13-N14 -113°; hydrogen bond O21-H···N5 1.80 Å | 0.49 |
| 3 | C1-C2-O3-C4 -80°; C2-O3-C4-N5 -2°; C9-C10-S11-C12 56°; C10-S11-C12-C13 68°; S11-C12-C13-N14 -132° | 4.58 |
| 4 | C1-C2-O3-C4 -80°; C2-O3-C4-N5 -1°; C9-C10-S11-C12 75°; C10-S11-C12-C13 -68°; S11-C12-C13-N14 125° | 4.77 |
| 5 | C1-C2-O3-C4 -77°; C2-O3-C4-N5 -6°; C9-C10-S11-C12 -169°; C10-S11-C12-C13 -47°; S11-C12-C13-N14 119° | 6.08 |

### N[C@@H]1CC[C@H](C(=O)O)CC1

| conformer | shape | ΔE (kcal/mol) |
| --- | --- | --- |
| 1 | H11-N1-C2-C3 -177°; C4-C5-C6-O7 -12°; C5-C6-O8-H19 178°; N1 on C2 axial; C6 on C5 equatorial | 0.00 |
| 2 | H11-N1-C2-C3 -178°; C4-C5-C6-O7 117°; C5-C6-O8-H19 179°; N1 on C2 axial; C6 on C5 equatorial | 0.57 |
| 3 | H11-N1-C2-C3 -56°; C4-C5-C6-O7 -103°; C5-C6-O8-H19 -178°; N1 on C2 axial; C6 on C5 equatorial | 0.71 |
| 4 | H11-N1-C2-C3 172°; C4-C5-C6-O7 -113°; C5-C6-O8-H19 -178° | 4.53 |
| 5 | H11-N1-C2-C3 178°; C4-C5-C6-O7 -110°; C5-C6-O8-H19 1°; N1 on C2 axial; C6 on C5 equatorial | 4.94 |

### CC(C)C#CCBr

| conformer | shape | ΔE (kcal/mol) |
| --- | --- | --- |
| 1 | differs in other angles | 0.00 |
| 2 | differs in other angles | 0.00 |

### COc1cc(OC#N)ccc1C

| conformer | shape | ΔE (kcal/mol) |
| --- | --- | --- |
| 1 | C1-O2-C3-C4 0°; C4-C5-O6-C7 0° | 0.00 |
| 2 | C1-O2-C3-C4 -1°; C4-C5-O6-C7 180° | 0.24 |